Calculated enthalpies of isomers (isolated molecules, 298.15 K):

C9H9BrO2 (±0.9 kJ/mol)

isomer	ΔH relative to the lowest isomer listed (kJ/mol)
Br/C=C\OCOc1ccccc1	0
Br/C=C/OCOc1ccccc1	4

C7H13NO3 (±2 kJ/mol)

isomer	ΔH relative to the lowest isomer listed (kJ/mol)
CC(C)COC(=O)CC(N)=O	0
CC(C)/C=N/OC(=O)CCO	235
CCCC(=O)O/N=C/CCO	240
CC(C)(C)/C=N/OC(=O)CO	232